**Calculated geometry (gas phase, Å, at the energy minimum)**

46
C16H24ClNO3S
H 1.934 -1.538 -0.995
C -1.734 1.171 4.113
C -0.422 2.463 -2.719
H -0.162 0.858 -0.743
H 3.241 -1.809 0.165
H 3.805 0.340 1.338
H -1.998 -3.275 -2.691
H -1.992 2.014 3.479
H 0.232 -2.476 2.743
O -1.386 1.171 -4.472
C -0.835 -0.046 1.801
C -1.605 -2.360 -2.271
H -1.906 -1.189 -4.058
H 0.001 4.512 -3.227
C -0.075 -1.162 1.052
H 1.461 1.046 1.486
C 1.472 -0.910 1.021
H 3.551 0.374 -0.415
S -0.306 0.363 3.462
C -1.051 -0.035 -2.475
O 0.746 1.343 3.376
Cl -1.978 -2.892 2.148
H -2.547 0.454 4.182
C 2.163 -1.837 0.028
H 0.173 3.385 -4.578
H -1.426 3.850 -4.033
C -0.269 -2.499 1.783
C -0.417 3.623 -3.696
H -1.212 -3.273 -0.391
H -1.006 2.704 -1.828
H 1.848 -2.870 0.160
H 1.846 -1.152 2.029
H -1.881 -0.341 1.886
C -1.560 -1.207 -3.035
C 3.189 0.762 0.534
H 0.108 -3.326 1.193
H 0.587 2.244 -2.359
C -1.148 -2.355 -0.953
H -1.444 1.518 5.103
C -0.601 -0.036 -1.157
C -0.639 -1.194 -0.372
C -0.990 1.196 -3.324
H -0.781 0.894 1.256
N 1.763 0.487 0.697
H 3.330 1.840 0.529
O -0.081 -0.828 4.230

Structure: CCC(=O)c1cccc([C@](CCl)(CS(C)(=O)=O)[C@@H](C)NC)c1

23
C9H11NO2
C 0.981 -2.531 -1.142
O -0.782 -1.645 -2.395
O 1.290 0.941 2.383
H 1.025 -3.354 -1.839
C 0.575 0.808 1.412
C 1.827 -2.426 -0.061
C 1.709 -1.330 0.798
C -0.493 1.808 1.049
H -0.298 2.144 0.029
H 2.574 -3.185 0.119
H -0.773 2.615 3.032
C 0.737 -0.388 0.517
H 2.344 -1.195 1.659
C 0.030 -1.516 -1.331
H 0.386 3.501 2.061
C -1.741 -0.607 -2.581
H -1.342 3.666 1.731
N -0.098 -0.473 -0.537
C -0.561 2.967 2.025
H -1.248 0.352 -2.725
H -2.405 -0.537 -1.723
H -1.441 1.270 0.987
H -2.295 -0.887 -3.470

Structure: CCC(=O)c1cccc(OC)n1

34
C16H15NO2
H -0.902 -1.691 -0.187
H -3.633 -0.325 -0.550
H 1.307 -0.751 2.777
C -1.690 -1.236 -0.788
C 2.681 -1.029 -3.464
H -0.532 -0.254 -4.229
C 0.284 0.526 4.179
C -0.461 2.033 1.980
N 0.664 0.555 0.483
C 1.558 -0.765 -4.243
C 1.375 -0.521 0.028
C 1.392 -0.632 -1.466
C -0.492 1.663 4.359
H -2.005 -2.016 -1.491
O 1.950 -1.323 0.741
C 2.598 -0.960 -2.081
H -0.807 1.960 5.349
H -2.523 -0.011 0.780
C 0.350 -0.450 -3.635
H 0.578 -0.066 5.034
H 0.345 1.206 -0.216
C -2.853 -0.766 0.066
C 0.321 0.887 1.806
O -1.700 0.883 -1.900
C -0.862 2.418 3.250
C 0.254 -0.397 -2.245
C -1.099 -0.139 -1.642
H -3.275 -1.600 0.623
H -0.758 2.612 1.115
C 0.699 0.127 2.912
H 1.621 -0.811 -5.320
H 3.621 -1.280 -3.936
H -1.466 3.306 3.370
H 3.461 -1.152 -1.459

Structure: CCC(=O)c1ccccc1C(=O)Nc1ccccc1

35
C16H17NO
H 3.510 0.961 -2.168
C -0.806 2.917 -0.002
H -1.780 -0.928 -1.005
C -1.640 0.690 0.348
H -0.158 3.623 -0.504
N -2.521 2.548 1.627
H 0.029 -2.240 -1.582
C -1.595 -0.800 0.063
H -3.651 -1.263 0.605
H 1.789 2.331 -0.973
C 2.361 -2.326 0.878
H 3.354 -2.703 1.081
C -0.205 -1.339 0.347
H -3.155 0.617 1.868
H -1.740 4.408 1.236
H 2.288 -3.124 -1.114
C 2.453 0.804 -2.372
H 1.860 0.732 -0.284
C -1.695 3.359 0.972
C 0.134 1.085 -1.420
C 0.405 -1.108 1.582
C -2.475 1.248 1.311
H -2.567 -2.655 0.539
C -0.782 1.569 -0.330
H 2.290 -0.256 -2.553
C -2.642 -1.608 0.827
C 1.762 -2.563 -0.353
O -0.324 0.565 -2.416
H 2.136 -1.410 2.808
H -0.115 -0.527 2.334
H -2.483 -1.549 1.903
C 0.485 -2.073 -0.615
H 2.190 1.338 -3.282
C 1.612 1.276 -1.202
C 1.677 -1.599 1.848

Structure: CCC(=O)c1ccncc1[C@H](C)c1ccccc1

43
C14H20N6O3
N 2.260 -0.428 3.834
H 0.148 1.046 4.841
C 0.461 1.322 3.836
N 0.196 0.629 -3.418
C -0.653 -0.025 0.682
H 0.469 3.013 1.627
H -2.856 -4.221 -1.957
H -2.744 -0.069 -4.501
H 1.915 1.586 -2.879
N -1.441 -0.846 0.468
H -1.619 -3.490 -0.929
H -2.800 -1.740 -2.270
H -1.133 2.741 3.507
C -1.776 0.303 -4.216
C 1.526 0.454 1.732
H 1.225 2.101 3.932
C 1.088 0.114 3.151
N -1.329 1.509 -4.636
O 0.274 -2.007 -2.260
C 0.360 1.022 0.896
H 2.083 -0.188 -3.086
H 1.950 -0.428 1.254
O 0.977 2.614 -0.810
H 0.356 -0.697 3.109
C -0.279 2.221 1.608
N 1.274 0.415 -1.292
H 1.032 -0.529 -1.031
H -2.363 -2.553 -3.755
H -1.150 -4.327 -2.406
C -0.810 -0.289 -3.430
C -2.043 -2.385 -2.723
C -0.760 -1.598 -2.760
H -1.507 1.110 2.988
O 1.864 -0.775 5.172
C 0.888 1.451 -0.491
C -1.908 -3.687 -1.958
C 1.467 0.615 -2.695
N -0.136 1.704 -4.135
H 2.303 1.224 1.759
H -1.116 2.588 1.015
H 2.109 -1.701 5.223
C -0.712 1.860 3.023
H 2.913 0.338 3.980

Structure: CCC(=O)c1cnnn1CNC(=O)[C@]1(C#N)CCC[C@H](NO)C1

43
C14H20N6O3
C 0.781 0.087 -2.330
H 2.034 2.819 1.506
C 0.568 0.377 4.391
C 0.857 -0.723 -1.015
H 0.619 -3.841 -2.501
O -2.230 -0.895 -4.229
N 1.876 0.095 4.588
H -2.768 -0.153 -4.511
C -0.062 -0.563 -3.427
C 2.207 1.748 1.499
C -0.428 -0.701 -0.297
N 1.706 1.180 2.751
N -1.479 -0.329 -3.139
H -1.766 -0.893 -2.345
H 0.609 1.507 0.216
C 1.253 -2.177 -1.304
H -2.157 0.197 3.087
C 0.313 -2.811 -2.319
H -3.175 3.012 2.402
H 1.315 -2.072 -4.067
H -0.185 0.072 5.095
H 0.133 -0.017 -4.351
C -2.093 1.287 3.126
H 3.266 1.516 1.481
H -3.241 1.613 1.336
N 1.552 1.178 0.361
C -0.752 1.664 2.556
C -3.246 1.927 2.377
O -0.632 2.407 1.597
H 1.808 0.169 -2.692
C 1.897 -0.068 -0.078
H 0.413 1.095 -2.139
H 1.278 -2.737 -0.371
O 2.936 -0.616 0.212
H -4.192 1.631 2.825
H -0.700 -2.864 -1.908
N 2.558 0.576 3.580
H -0.373 -2.473 -4.349
H 2.273 -2.158 -1.689
H -2.098 1.559 4.185
C 0.314 -2.031 -3.629
C 0.429 1.080 3.213
N -1.417 -0.674 0.304

Structure: CCC(=O)c1cnnn1CNC(=O)[C@]1(C#N)CCC[C@@H](NO)C1